**Deprotonation enthalpies of C#CC(O)C=CF (calculated, isolated molecules, 298.15 K, from a machine-learned potential, ±0.019 eV)**

ion formed,atom,deprotonation enthalpy (eV)
C#CC([O-])C=CF,O,15.662
[C-]#CC(O)C=CF,C,15.869